Calculated reaction enthalpies from bond strengths (isolated molecules, 298.15 K, bond dissociation enthalpies in kJ/mol, machine-learned potential, ±2 kJ/mol):

CC(C)C=CCC(=O)O + CCl -> CC(C)C + O=C(O)CC=CCl; broken C-C in CC(C)C=CCC(=O)O 417, C-Cl in CCl 350; formed C-C in CC(C)C 369, C-Cl in O=C(O)CC=CCl 401; ΔH 767 - 770 = -3 kJ/mol

CC(C)CC=CC#N + O -> N#CC=CO + CC(C)C; broken C-C in CC(C)CC=CC#N 442, O-H in O 496; formed C-O in N#CC=CO 483, C-H in CC(C)C 426; ΔH 938 - 909 = 29 kJ/mol

CC(C)CC=CC(=O)O + S -> CC(C)CS + C=CC(=O)O; broken C-C in CC(C)CC=CC(=O)O 433, S-H in S 380; formed C-S in CC(C)CS 314, C-H in C=CC(=O)O 469; ΔH 813 - 783 = 30 kJ/mol